A relaxed molecule: calculated positions (Å); atoms in the order of the SMILES, hydrogens last

# COc1ccc(C(=O)CCC#N)cc1

Double bond: C7=O8
Triple bond: C11#N12
Aromatic bonds: C3:C4, C3:C14, C4:C5, C5:C6, C6:C13, C13:C14

Angles: C1–O2–C3 117°, O2–C3–C4 124°, O2–C3–C14 116°, C4–C3–C14 120°, C3–C4–C5 119°, C4–C5–C6 121°, C5–C6–C7 123°, C5–C6–C13 119°, C7–C6–C13 119°, C6–C7–O8 121°, C6–C7–C9 118°, O8–C7–C9 120°, C7–C9–C10 111°, C9–C10–C11 111°, C10–C11–N12 178°, C6–C13–C14 121°, C3–C14–C13 120°

C1: at (3.015, 2.821, -2.074)
O2: at (1.909, 3.188, -1.269)
C3: at (1.155, 2.188, -0.758)
C4: at (1.399, 0.834, -0.970)
C5: at (0.552, -0.109, -0.394)
C6: at (-0.530, 0.280, 0.390)
C7: at (-1.451, -0.696, 1.020)
O8: at (-2.389, -0.332, 1.705)
C9: at (-1.205, -2.175, 0.791)
C10: at (-2.244, -3.018, 1.521)
C11: at (-2.015, -4.445, 1.294)
N12: at (-1.809, -5.565, 1.098)
C13: at (-0.759, 1.647, 0.595)
C14: at (0.070, 2.591, 0.030)
H15: at (2.692, 2.261, -2.952)
H16: at (3.475, 3.751, -2.387)
H17: at (3.734, 2.230, -1.507)
H18: at (2.230, 0.502, -1.572)
H19: at (0.755, -1.156, -0.569)
H20: at (-0.199, -2.431, 1.130)
H21: at (-1.231, -2.382, -0.280)
H22: at (-3.246, -2.761, 1.184)
H23: at (-2.213, -2.818, 2.590)
H24: at (-1.599, 1.944, 1.206)
H25: at (-0.095, 3.648, 0.178)